# Bond strengths (computed, gas phase, 298.15 K, machine-learned potential, ±2 kJ/mol)

## CC(C)CCC(C)Cl

bond,radicals formed,bond dissociation enthalpy (kJ/mol)
C-C,methyl radical ([CH3]) + C[CH]CCC(C)Cl,368.6
C-C,isopropyl radical (C[CH]C) + [CH2]CC(C)Cl,365.8
C-C,[CH2]C(C)C + [CH2]C(C)Cl,372.3
C-C,[CH2]CC(C)C + C[CH]Cl,368.2
C-C,CC(C)CC[CH]Cl + methyl radical ([CH3]),370.6
C-Cl,C[CH]CCC(C)C + chlorine atom ([Cl]),358.5
C-H,[CH2]C(C)CCC(C)Cl + hydrogen atom ([H]),424.8
C-H,C[C](C)CCC(C)Cl + hydrogen atom ([H]),403.5
C-H,CC(C)[CH]CC(C)Cl + hydrogen atom ([H]),415.2
C-H,CC(Cl)[CH]CC(C)C + hydrogen atom ([H]),407.7
C-H,C[C](Cl)CCC(C)C + hydrogen atom ([H]),401.8
C-H,[CH2]C(Cl)CCC(C)C + hydrogen atom ([H]),425.1

## N=C(Br)CO

bond,radicals formed,bond dissociation enthalpy (kJ/mol)
C-Br,N=[C]CO + bromine atom ([Br]),305.1
C-C,N=[C]Br + [CH2]O,372.5
C-O,[CH2]C(=N)Br + hydroxyl radical ([OH]),365.7
N-H,[N]=C(Br)CO + hydrogen atom ([H]),402.0
C-H,N=C(Br)[CH]O + hydrogen atom ([H]),342.0
O-H,N=C(Br)C[O] + hydrogen atom ([H]),457.2

## C=C(C)CP[N+](=O)[O-]

bond,radicals formed,bond dissociation enthalpy (kJ/mol)
C-C,C=[C]CP[N+](=O)[O-] + methyl radical ([CH3]),418.6
C-C,C=[C]C + [CH2]P[N+](=O)[O-],403.1
C-P,[CH2]C(=C)C + O=[N+]([O-])[PH],266.4
C-H,[CH]=C(C)CP[N+](=O)[O-] + hydrogen atom ([H]),470.5
C-H,[CH2]C(=C)CP[N+](=O)[O-] + hydrogen atom ([H]),371.1
C-H,C=C(C)[CH]P[N+](=O)[O-] + hydrogen atom ([H]),364.8
P-H,C=C(C)C[P][N+](=O)[O-] + hydrogen atom ([H]),338.0
N-P,C=C(C)C[PH] + O=[N+][O-],197.6

## CCCS(=O)(=O)NCC

bond,radicals formed,bond dissociation enthalpy (kJ/mol)
C-C,methyl radical ([CH3]) + [CH2]CS(=O)(=O)NCC,373.6
C-C,ethyl radical ([CH2]C) + [CH2]S(=O)(=O)NCC,384.3
C-S,[CH2]CC + CCN[S](=O)=O,311.2
N-S,CCC[S](=O)=O + CC[NH],310.8
C-N,CCCS([NH])(=O)=O + ethyl radical ([CH2]C),368.1
C-C,[CH2]NS(=O)(=O)CCC + methyl radical ([CH3]),357.3
C-H,[CH2]CCS(=O)(=O)NCC + hydrogen atom ([H]),425.7
C-H,C[CH]CS(=O)(=O)NCC + hydrogen atom ([H]),407.9
C-H,CC[CH]S(=O)(=O)NCC + hydrogen atom ([H]),419.5
N-H,CCCS(=O)(=O)[N]CC + hydrogen atom ([H]),419.9
C-H,C[CH]NS(=O)(=O)CCC + hydrogen atom ([H]),398.6
C-H,[CH2]CNS(=O)(=O)CCC + hydrogen atom ([H]),428.0

## CC(C)CCC(C)C(N)=O

bond,radicals formed,bond dissociation enthalpy (kJ/mol)
C-C,methyl radical ([CH3]) + C[CH]CCC(C)C(N)=O,368.6
C-C,isopropyl radical (C[CH]C) + [CH2]CC(C)C(N)=O,366.8
C-C,[CH2]C(C)C + [CH2]C(C)C(N)=O,376.4
C-C,[CH2]CC(C)C + C[CH]C(N)=O,345.7
C-C,CC(C)CC[CH]C(N)=O + methyl radical ([CH3]),349.8
C-C,C[CH]CCC(C)C + N[C]=O,360.6
C-N,CC(C)CCC(C)[C]=O + amino radical ([NH2]),413.7
C-H,[CH2]C(C)CCC(C)C(N)=O + hydrogen atom ([H]),425.7
C-H,C[C](C)CCC(C)C(N)=O + hydrogen atom ([H]),406.7
C-H,CC(C)[CH]CC(C)C(N)=O + hydrogen atom ([H]),413.2
C-H,CC(C)C[CH]C(C)C(N)=O + hydrogen atom ([H]),413.8
C-H,C[C](CCC(C)C)C(N)=O + hydrogen atom ([H]),385.1
C-H,[CH2]C(CCC(C)C)C(N)=O + hydrogen atom ([H]),427.4
N-H,CC(C)CCC(C)C([NH])=O + hydrogen atom ([H]),468.8

## C=Cc1nc(NC(C)=O)cc([N+](=O)[O-])n1

bond,radicals formed,bond dissociation enthalpy (kJ/mol)
C-C,vinyl radical ([CH]=C) + CC(=O)Nc1cc([N+](=O)[O-])n[c]n1,489.2
C-N,C=Cc1n[c]cc([N+](=O)[O-])n1 + CC([NH])=O,471.4
C-N,C=Cc1nc([NH])cc([N+](=O)[O-])n1 + acetyl radical (C[C]=O),384.9
C-C,C=Cc1nc(N[C]=O)cc([N+](=O)[O-])n1 + methyl radical ([CH3]),376.6
C-H,[CH]=Cc1nc(NC(C)=O)cc([N+](=O)[O-])n1 + hydrogen atom ([H]),472.1
C-H,C=[C]c1nc(NC(C)=O)cc([N+](=O)[O-])n1 + hydrogen atom ([H]),471.7
N-H,C=Cc1nc([N]C(C)=O)cc([N+](=O)[O-])n1 + hydrogen atom ([H]),460.2
C-H,[CH2]C(=O)Nc1cc([N+](=O)[O-])nc(C=C)n1 + hydrogen atom ([H]),409.9
C-H,C=Cc1nc(NC(C)=O)[c]c([N+](=O)[O-])n1 + hydrogen atom ([H]),491.2
C-N,C=Cc1n[c]cc(NC(C)=O)n1 + O=[N+][O-],269.4

## CSCC(CCCN)SC

bond,radicals formed,bond dissociation enthalpy (kJ/mol)
C-S,methyl radical ([CH3]) + CSC(C[S])CCCN,303.6
C-S,C[S] + [CH2]C(CCCN)SC,299.2
C-C,[CH2]SC + CS[CH]CCCN,310.6
C-C,CS[CH]CSC + [CH2]CCN,335.8
C-C,[CH2]C(CSC)SC + [CH2]CN,372.2
C-C,[CH2]CC(CSC)SC + [CH2]N,340.5
C-N,[CH2]CCC(CSC)SC + amino radical ([NH2]),352.9
C-S,CSC[CH]CCCN + C[S],294.2
C-S,CSCC([S])CCCN + methyl radical ([CH3]),302.6
C-H,[CH2]SCC(CCCN)SC + hydrogen atom ([H]),388.9
C-H,CS[CH]C(CCCN)SC + hydrogen atom ([H]),379.8
C-H,CSC[C](CCCN)SC + hydrogen atom ([H]),373.7
C-H,CSCC([CH]CCN)SC + hydrogen atom ([H]),406.9
C-H,CSCC(C[CH]CN)SC + hydrogen atom ([H]),413.5
C-H,CSCC(CC[CH]N)SC + hydrogen atom ([H]),385.6
N-H,CSCC(CCC[NH])SC + hydrogen atom ([H]),417.6
C-H,[CH2]SC(CCCN)CSC + hydrogen atom ([H]),390.6